Computed bonds broken and formed (gas phase, 298.15 K, bond dissociation enthalpies in kcal/mol, from a machine-learned potential, ±0.6 kcal/mol)

CSc1cc(C#N)cc(-c2ccccc2)c1 + [H][H] (hydrogen) → c1ccccc1 (benzene) + CSc1cccc(C#N)c1
Broken: C-C in CSc1cc(C#N)cc(-c2ccccc2)c1 118.8, H-H in [H][H] (hydrogen) 104.1
Formed: C-H in c1ccccc1 (benzene) 112.6, C-H in CSc1cccc(C#N)c1 113.3
ΔH = 222.9 - 225.9 = -3.0 kcal/mol

CSc1cc(C#N)cc(N(C)C)c1 + ClCl (chlorine) → Cl (hydrogen chloride) + CSc1cc(C#N)cc(N(C)C)c1Cl
Broken: H-C in CSc1cc(C#N)cc(N(C)C)c1 111.3, Cl-Cl in ClCl (chlorine) 57.8
Formed: H-Cl in Cl (hydrogen chloride) 103.0, C-Cl in CSc1cc(C#N)cc(N(C)C)c1Cl 89.7
ΔH = 169.1 - 192.7 = -23.6 kcal/mol

CSc1cc(C(C)C)cc(C(C)C)c1 + CCl (chloromethane) → C (methane) + CSc1cc(C(C)C)cc(C(C)C)c1Cl
Broken: H-C in CSc1cc(C(C)C)cc(C(C)C)c1 111.6, C-Cl in CCl (chloromethane) 83.6
Formed: H-C in C (methane) 104.7, C-Cl in CSc1cc(C(C)C)cc(C(C)C)c1Cl 93.8
ΔH = 195.2 - 198.5 = -3.3 kcal/mol